Conformers of NC(=O)[C@@H]1CCC[C@H](Br)N1 (calculated, isolated molecules, atoms numbered as in the SMILES, hydrogens last, ±0.4 kJ/mol)

conformer: shape, relative energy (kJ/mol)
1: H11-N1-C2-O3 -12°; N1-C2-C4-C5 -9°; C2 on C4 axial; Br9 on C8 axial, 0.0
2: H11-N1-C2-O3 173°; N1-C2-C4-C5 100°; C2 on C4 equatorial; Br9 on C8 equatorial, 1.5
3: H11-N1-C2-O3 -176°; N1-C2-C4-C5 148°; C2 on C4 equatorial; Br9 on C8 equatorial, 4.3